## Calculated conformers (gas phase, atoms numbered as in the SMILES, hydrogens last, ±0.1 kcal/mol)

### NNc1nnn(COc2coc(Br)n2)n1

{"conformer": "1", "shape": "H16-N1-N2-C3 31°; N1-N2-C3-N4 -162°; N5-N6-C7-O8 100°; N6-C7-O8-C9 -74°; C7-O8-C9-C10 133°", "relative_energy_kcal_per_mol": 0.00}
{"conformer": "2", "shape": "H16-N1-N2-C3 85°; N1-N2-C3-N4 -21°; N5-N6-C7-O8 99°; N6-C7-O8-C9 -75°; C7-O8-C9-C10 133°", "relative_energy_kcal_per_mol": 0.38}
{"conformer": "3", "shape": "H16-N1-N2-C3 -31°; N1-N2-C3-N4 162°; N5-N6-C7-O8 -94°; N6-C7-O8-C9 -179°; C7-O8-C9-C10 -176°", "relative_energy_kcal_per_mol": 1.36}
{"conformer": "4", "shape": "H16-N1-N2-C3 -31°; N1-N2-C3-N4 -22°; N5-N6-C7-O8 93°; N6-C7-O8-C9 -179°; C7-O8-C9-C10 174°", "relative_energy_kcal_per_mol": 1.82}

### CSCC[C@H](C)OC(C)=O

{"conformer": "1", "shape": "C1-S2-C3-C4 67°; S2-C3-C4-C5 60°; C3-C4-C5-C6 178°; C4-C5-O7-C8 -158°; C5-O7-C8-C9 180°", "relative_energy_kcal_per_mol": 0.00}
{"conformer": "2", "shape": "C1-S2-C3-C4 73°; S2-C3-C4-C5 -180°; C3-C4-C5-C6 -176°; C4-C5-O7-C8 -156°; C5-O7-C8-C9 180°", "relative_energy_kcal_per_mol": 0.23}
{"conformer": "3", "shape": "C1-S2-C3-C4 179°; S2-C3-C4-C5 177°; C3-C4-C5-C6 -177°; C4-C5-O7-C8 -155°; C5-O7-C8-C9 -179°", "relative_energy_kcal_per_mol": 0.37}
{"conformer": "4", "shape": "C1-S2-C3-C4 -179°; S2-C3-C4-C5 66°; C3-C4-C5-C6 -180°; C4-C5-O7-C8 -158°; C5-O7-C8-C9 179°", "relative_energy_kcal_per_mol": 0.40}
{"conformer": "5", "shape": "C1-S2-C3-C4 -60°; S2-C3-C4-C5 -54°; C3-C4-C5-C6 -59°; C4-C5-O7-C8 -156°; C5-O7-C8-C9 -180°", "relative_energy_kcal_per_mol": 0.76}

### C=C(C)[C@H](CN)CC(F)F

{"conformer": "1", "shape": "C1-C2-C4-C5 -119°; C2-C4-C5-N6 57°; C4-C5-N6-H19 -55°; C2-C4-C7-C8 -60°; C4-C7-C8-F9 -180°", "relative_energy_kcal_per_mol": 0.00}
{"conformer": "2", "shape": "C1-C2-C4-C5 -120°; C2-C4-C5-N6 171°; C4-C5-N6-H19 173°; C2-C4-C7-C8 -61°; C4-C7-C8-F9 -180°", "relative_energy_kcal_per_mol": 0.50}
{"conformer": "3", "shape": "C1-C2-C4-C5 65°; C2-C4-C5-N6 57°; C4-C5-N6-H19 171°; C2-C4-C7-C8 -58°; C4-C7-C8-F9 -179°", "relative_energy_kcal_per_mol": 0.76}
{"conformer": "4", "shape": "C1-C2-C4-C5 -3°; C2-C4-C5-N6 -77°; C4-C5-N6-H19 63°; C2-C4-C7-C8 177°; C4-C7-C8-F9 173°", "relative_energy_kcal_per_mol": 1.36}
{"conformer": "5", "shape": "C1-C2-C4-C5 -120°; C2-C4-C5-N6 171°; C4-C5-N6-H19 80°; C2-C4-C7-C8 -56°; C4-C7-C8-F9 -63°", "relative_energy_kcal_per_mol": 1.51}

### C[S@](=O)/C=C(\O)CS

{"conformer": "1", "shape": "C1-S2-C4-C5 96°; C4-C5-O6-H13 8°; C4-C5-C7-S8 112°; C5-C7-S8-H16 59°; hydrogen bond O6-H···O3 1.68 Å", "relative_energy_kcal_per_mol": 0.00}
{"conformer": "2", "shape": "C1-S2-C4-C5 98°; C4-C5-O6-H13 10°; C4-C5-C7-S8 -111°; C5-C7-S8-H16 -58°; hydrogen bond O6-H···O3 1.67 Å", "relative_energy_kcal_per_mol": 0.23}
{"conformer": "3", "shape": "C1-S2-C4-C5 97°; C4-C5-O6-H13 11°; C4-C5-C7-S8 -108°; C5-C7-S8-H16 64°; hydrogen bond O6-H···O3 1.69 Å", "relative_energy_kcal_per_mol": 1.16}
{"conformer": "4", "shape": "C1-S2-C4-C5 98°; C4-C5-O6-H13 10°; C4-C5-C7-S8 -101°; C5-C7-S8-H16 -163°; hydrogen bond O6-H···O3 1.68 Å", "relative_energy_kcal_per_mol": 2.61}
{"conformer": "5", "shape": "C1-S2-C4-C5 -81°; C4-C5-O6-H13 -158°; C4-C5-C7-S8 135°; C5-C7-S8-H16 -61°", "relative_energy_kcal_per_mol": 7.20}